**Calculated conformers (isolated molecules, atoms numbered as in the SMILES, hydrogens last, machine-learned potential, ±0.1 kcal/mol)**

C=C(C)/C=C/c1ccccc1:

conformer,shape,energy above the lowest (kcal/mol)
1,C1-C2-C4-C5 179°; C4-C5-C6-C7 177°,0.00
2,C1-C2-C4-C5 35°; C4-C5-C6-C7 14°,3.12

C=C(C)/C=C\c1ccccc1:

conformer,shape,energy above the lowest (kcal/mol)
1,C1-C2-C4-C5 -180°; C4-C5-C6-C7 92°,0.00
2,C1-C2-C4-C5 -130°; C4-C5-C6-C7 -151°,0.33
3,C1-C2-C4-C5 47°; C4-C5-C6-C7 41°,0.38

CC(=O)Nc1cccc(CCF)c1:

conformer,shape,energy above the lowest (kcal/mol)
1,C1-C2-N4-C5 177°; C2-N4-C5-C6 -174°; C8-C9-C10-C11 96°; C9-C10-C11-F12 -180°,0.00
2,C1-C2-N4-C5 -177°; C2-N4-C5-C6 -7°; C8-C9-C10-C11 -101°; C9-C10-C11-F12 -67°,0.26
3,C1-C2-N4-C5 176°; C2-N4-C5-C6 4°; C8-C9-C10-C11 87°; C9-C10-C11-F12 179°,0.27
4,C1-C2-N4-C5 -178°; C2-N4-C5-C6 -1°; C8-C9-C10-C11 86°; C9-C10-C11-F12 180°,0.27
5,C1-C2-N4-C5 -176°; C2-N4-C5-C6 168°; C8-C9-C10-C11 83°; C9-C10-C11-F12 65°,0.90

FC(F)COCS:

conformer,shape,energy above the lowest (kcal/mol)
1,F1-C2-C4-O5 -174°; C2-C4-O5-C6 -176°; C4-O5-C6-S7 -69°; O5-C6-S7-H13 -71°,0.00
2,F1-C2-C4-O5 -174°; C2-C4-O5-C6 -92°; C4-O5-C6-S7 -70°; O5-C6-S7-H13 -67°,0.04
3,F1-C2-C4-O5 -172°; C2-C4-O5-C6 -178°; C4-O5-C6-S7 69°; O5-C6-S7-H13 67°,0.25
4,F1-C2-C4-O5 57°; C2-C4-O5-C6 91°; C4-O5-C6-S7 69°; O5-C6-S7-H13 67°,1.30
5,F1-C2-C4-O5 74°; C2-C4-O5-C6 -66°; C4-O5-C6-S7 -60°; O5-C6-S7-H13 92°,1.72

CO[C@@H]1CC[C@H](C(C)C)S[C@H]1Cc1ccccc1:

conformer,shape,energy above the lowest (kcal/mol)
1,C1-O2-C3-C4 -83°; C5-C6-C7-C8 172°; S10-C11-C12-C13 -69°; C11-C12-C13-C14 101°; O2 on C3 equatorial; C7 on C6 axial; C12 on C11 equatorial,0.00
2,C1-O2-C3-C4 -171°; C5-C6-C7-C8 178°; S10-C11-C12-C13 -173°; C11-C12-C13-C14 69°; O2 on C3 axial; C7 on C6 equatorial; C12 on C11 axial,1.08
3,C1-O2-C3-C4 -175°; C5-C6-C7-C8 -64°; S10-C11-C12-C13 -67°; C11-C12-C13-C14 -81°; O2 on C3 axial; C7 on C6 equatorial; C12 on C11 axial,1.21
4,C1-O2-C3-C4 -175°; C5-C6-C7-C8 54°; S10-C11-C12-C13 -70°; C11-C12-C13-C14 94°; O2 on C3 axial; C7 on C6 equatorial; C12 on C11 axial,1.34
5,C1-O2-C3-C4 59°; C5-C6-C7-C8 170°; S10-C11-C12-C13 64°; C11-C12-C13-C14 87°; O2 on C3 equatorial; C7 on C6 axial; C12 on C11 equatorial,1.72